Enthalpies of isomers, computed (gas phase, 298.15 K):

C5H8N2 (±0.17 kcal/mol)

isomer,enthalpy above the lowest of these (kcal/mol)
CN[C@@H]1C[C@H]1C#N,0.0
CN[C@@H]1C[C@@H]1C#N,0.8

C5H10BBrN2O4S (±0.2 kcal/mol)

isomer,enthalpy above the lowest of these (kcal/mol)
NC(=O)C[C@@]1(B(O)O)SCN[C@]1(O)Br,0.0
NC(=O)C[C@@]1(B(O)O)SCN[C@@]1(O)Br,0.9

C5H5NO3S (±0.5 kcal/mol)

isomer,enthalpy above the lowest of these (kcal/mol)
CC(=O)Oc1csc(O)n1,0.0
COc1nc(C(=O)O)cs1,0.3
COC(=O)c1csc(O)n1,1.5
COc1csc(C(=O)O)n1,3.5
CC(=O)Oc1coc(S)n1,12.5
CC(=O)Oc1nc(S)co1,13.4
COC(=O)c1coc(S)n1,14.1
C[S@@](=O)C(=O)CC(=O)C#N,44.7
C[S@@](=O)C(=O)C(=O)CC#N,46.8
C[S@@](=O)c1cc(C=O)no1,70.0
O=[N+]([O-])c1ccc(CO)s1,77.9
C#CCC(=O)SC[N+](=O)[O-],107.6